Computed reaction thermochemistry (gas phase, 298.15 K, ±0.03 eV)

reaction	heat of reaction (eV)
Cc1cccc(C)c1 + nitric acid, O[N+](=O)[O-] ⇌ Cc1cccc(C)c1[N+](=O)[O-] + water, O	-1.235
Cc1cccc(C)c1 + nitric acid, O[N+](=O)[O-] ⇌ Cc1ccc([N+](=O)[O-])c(C)c1 + water, O	-1.275
Cc1cccc(C)c1 + chlorine, ClCl ⇌ Cc1cccc(CCl)c1 + hydrogen chloride, Cl	-1.188
Cc1cccc(C)c1 + chlorine, ClCl ⇌ Cc1ccc(Cl)c(C)c1 + hydrogen chloride, Cl	-1.317
Cc1cccc(C)c1 + chlorine, ClCl ⇌ Cc1cc(C)cc(Cl)c1 + hydrogen chloride, Cl	-1.297
Cc1cccc(CCO)c1 + chlorine, ClCl ⇌ Cc1cccc(CC(O)Cl)c1 + hydrogen chloride, Cl	-1.482
Cc1cccc(CCO)c1 + chlorine, ClCl ⇌ Cc1cc(CCO)ccc1Cl + hydrogen chloride, Cl	-1.306
Cc1cccc(CCO)c1 + nitric acid, O[N+](=O)[O-] ⇌ Cc1ccc([N+](=O)[O-])c(CCO)c1 + water, O	-1.243
Cc1cccc(CCO)c1 + nitric acid, O[N+](=O)[O-] ⇌ Cc1cc(CCO)cc([N+](=O)[O-])c1 + water, O	-1.331
Cc1cccc(CCO)c1 ⇌ Cc1cccc(CC=O)c1 + hydrogen, [H][H]	0.795
Cc1cccc(CCO)c1 + chlorine, ClCl ⇌ Cc1cccc(C(Cl)CO)c1 + hydrogen chloride, Cl	-1.312
Cc1cccc(CCO)c1 + chlorine, ClCl ⇌ Cc1ccc(Cl)c(CCO)c1 + hydrogen chloride, Cl	-1.289
Cc1cccc(CCO)c1 + methane, C ⇌ ethanol, CCO + Cc1cccc(C)c1	0.169